Geometry and vibrations of CC(=O)C/C=C/C(=O)OCc1cccs1, C11H12O3S, calculated (gas phase, Å, at the energy minimum):

27
C11H12O3S
H 1.51 3.03 0.78
O 3.92 1.29 1.59
H -1.35 -2.81 1.13
C -4.45 -2.26 -2.15
C 4.23 3.61 1.12
H 5.05 3.54 1.83
C -2.80 -2.24 -0.31
C 0.30 0.69 0.62
O 0.31 -1.61 -0.02
C 2.17 2.31 0.30
C -2.31 -2.80 -1.45
C -2.10 -2.03 0.99
H 3.56 4.42 1.40
C 1.54 0.96 0.22
H -5.33 -2.15 -2.76
H 4.62 3.84 0.13
H -0.34 1.45 1.06
H -2.80 -2.04 1.82
C -0.25 -0.67 0.50
O -1.47 -0.74 1.07
H -1.29 -3.17 -1.52
H 2.38 2.70 -0.70
H -3.05 -3.22 -3.49
C 3.49 2.30 1.07
C -3.25 -2.82 -2.51
H 2.14 0.15 -0.19
S -4.43 -1.72 -0.53

Frequencies (harmonic, cm-1): 17, 26, 30, 41, 56, 96, 100, 122, 154, 198, 220, 265, 282, 351, 360, 430, 468, 472, 526, 571, 599, 637, 698, 713, 724, 729, 765, 824, 829, 861, 875, 891, 923, 930, 969, 996, 1002, 1020, 1046, 1067, 1099, 1120, 1177, 1195, 1206, 1238, 1262, 1311, 1323, 1336, 1372, 1399, 1400, 1410, 1452, 1472, 1475, 1487, 1490, 1578, 1718, 1778, 1783, 3024, 3045, 3075, 3092, 3116, 3152, 3166, 3184, 3195, 3217, 3230, 3254
Zero-point energy: 548.6 kJ/mol
Entropy at 298.15 K (vibrations below 60 cm^-1 counted as 60): 534.2 J/(mol K)
Rotational constants (GHz): 1.702, 0.167, 0.167